# Isomers, calculated (gas phase, 298.15 K)

## C9H6F4O (±0.01 eV)

isomer,enthalpy above the lowest of these (eV)
Fc1cccc(/C=C/OC(F)(F)F)c1,0.017
Fc1cccc(/C=C\OC(F)(F)F)c1,0.000

## C7H8O2 (±0.008 eV)

isomer,enthalpy above the lowest of these (eV)
C#C[C@@H]1C[C@H]1CC(=O)O,0.031
C#C[C@@H]1C[C@@H]1CC(=O)O,0.000

## C12H16N2O4 (±0.03 eV)

isomer,enthalpy above the lowest of these (eV)
COc1cc(C(=O)NC2(C(C)=O)CC2)c(OC)[nH]1,0.687
O=C(N[C@@H]1CCO[C@H]2NCOC[C@@H]21)c1ccco1,0.000

## C14H17F3N2OSi (±0.013 eV)

isomer,enthalpy above the lowest of these (eV)
C[Si](C)(C)c1c(/N=C\C2(C(F)F)CCC2)oc(F)c1C#N,0.213
C[Si](C)(C)c1c(/N=C/C2(C(F)F)CCC2)oc(F)c1C#N,0.000

## C9H14O2 (±0.009 eV)

isomer,enthalpy above the lowest of these (eV)
O=C[C@@H](C[C@@H]1CO1)C1CCC1,0.046
O=C[C@@H](C[C@H]1CO1)C1CCC1,0.000

## C14H22N2S (±0.012 eV)

isomer,enthalpy above the lowest of these (eV)
CC(C)[C@@H]1CS[C@@H](CCCc2ccncc2)N1,0.049
CC(C)[C@@H]1CS[C@H](CCCc2ccncc2)N1,0.000